# Calculated geometry (isolated molecules, Å, at the energy minimum)

17
C5H8O3Si
H 0.932 2.406 0.142
H -0.627 -1.228 2.440
H 2.373 -1.971 1.390
H -2.164 1.654 -2.718
H 0.119 -0.269 -1.139
O -1.666 2.415 -0.624
C -0.643 0.080 0.855
H -1.350 0.740 1.346
O 2.207 0.927 -0.370
H 0.626 -3.609 1.279
O -1.513 1.025 -2.379
Si 1.043 -2.267 0.829
H 1.117 -2.249 -0.643
C -0.156 0.560 -0.493
C 1.103 1.383 -0.229
C -1.192 1.438 -1.142
C -0.208 -1.034 1.457

Structure: O=C[C@@H](/C=C\[SiH3])C(=O)O